Enthalpies of isomers (calculated, isolated molecules, 298.15 K)

**C14H21N3O3S (±0.013 eV)**

isomer	enthalpy above the lowest of these (eV)
COC(=O)c1nc2c(n1C(C)C)OC[C@H]1NCC[C@@]21SC	0.000
COC(=O)c1nc2c(n1C(C)C)OC[C@H]1NCC[C@]21SC	0.315

**C12H21F2P (±0.011 eV)**

isomer	enthalpy above the lowest of these (eV)
CP(C)[C@H]1C[C@H]2CCC[C@@H](C(F)F)[C@H]2C1	0.000
CP(C)[C@H]1C[C@@H]2CCC[C@H](C(F)F)[C@@H]2C1	0.006
CP(C)[C@H]1C[C@H]2CCC[C@H](C(F)F)[C@H]2C1	0.028
CP(C)[C@H]1C[C@@H]2CCC[C@@H](C(F)F)[C@H]2C1	0.106

**C8H15N3SSi (±0.02 eV)**

isomer	enthalpy above the lowest of these (eV)
C[Si](C)(C)[C@H]1CCSc2[nH]nnc21	0.000
C=CCSC[Si](C)(C)c1nnc[nH]1	0.264

**C2H5BrN2 (±0.007 eV)**

isomer	enthalpy above the lowest of these (eV)
N[C@H]1N[C@@H]1Br	0.000
N[C@H]1N[C@H]1Br	0.007

**C12H16O3 (±0.03 eV)**

isomer	enthalpy above the lowest of these (eV)
CO[C@](O)(CC(C)=O)c1ccc(C)cc1	0.000
CO[C@](O)(CC(C)=O)Cc1ccccc1	0.069
C=CC[C@](O)(COc1ccccc1)OC	1.296

**C4H11NO3SSi (±0.02 eV)**

isomer	enthalpy above the lowest of these (eV)
CC(=O)N[SiH2]OC[S@](C)=O	0.000
CC(=O)N[SiH2]CS(C)(=O)=O	0.315
CS(=O)(=O)CNC(=O)C[SiH3]	1.585